Computed geometry (gas phase, Å, at the energy minimum)

22
C7H10O5
C -1.421 3.708 1.869
H -0.783 4.583 1.896
C 1.774 -2.315 -1.526
H 2.929 -0.984 -2.710
O -2.187 -1.092 0.581
H -2.337 3.915 1.322
C -0.260 -1.824 -0.496
H 3.709 -2.544 -2.360
H -0.845 -2.165 -1.350
C -0.469 0.530 0.383
O -2.406 1.329 1.491
O -0.656 2.701 1.196
O 1.402 -3.446 -1.688
C -0.976 -0.706 0.187
H 0.519 0.779 0.039
H -2.595 -0.311 1.021
H -0.159 -2.666 0.189
O 1.021 -1.371 -0.920
H 3.589 -1.279 -1.108
C 3.094 -1.749 -1.954
H -1.672 3.383 2.875
C -1.272 1.524 1.066
SMILES: COC(=O)/C=C(\O)COC(C)=O

18
C5H7NO5
O -1.669 1.256 0.042
O -2.054 -0.948 -0.119
C 2.564 0.528 0.106
C 1.079 0.732 0.079
H 2.970 0.901 1.042
C -3.454 -0.638 -0.136
O 2.995 -1.536 1.059
H -0.188 2.096 0.139
H 0.442 -1.287 -0.075
N 2.911 -0.914 0.012
O 0.796 2.029 0.160
H -3.688 -0.003 -0.986
H -3.738 -0.130 0.782
O 3.061 -1.379 -1.107
C 0.160 -0.249 -0.012
H -3.957 -1.594 -0.219
C -1.248 0.107 -0.026
H 3.020 1.028 -0.743
SMILES: COC(=O)/C=C(\O)C[N+](=O)[O-]

26
C11H11FO3
H -0.489 -0.457 0.317
H -1.857 -4.224 2.173
H 1.997 0.720 -1.894
O 2.663 -1.262 -0.408
C 0.209 2.460 0.366
C -0.852 -4.105 1.787
H -0.655 -4.824 0.996
H -2.399 2.438 -2.482
C -0.944 3.228 0.477
C 0.445 1.674 -0.761
C 1.679 0.823 -0.855
H -1.137 3.843 1.343
H -0.331 1.064 -2.665
O 1.338 -3.184 0.730
C -1.661 2.430 -1.694
C 1.534 -0.563 -0.299
O -0.798 -2.770 1.272
H -0.118 -4.235 2.578
H 2.481 -2.149 -0.023
C -1.858 3.196 -0.560
H 2.511 1.293 -0.327
C 0.382 -2.415 0.757
C 0.400 -1.059 0.250
F -2.974 3.938 -0.464
C -0.501 1.669 -1.784
H 0.934 2.472 1.169
SMILES: COC(=O)/C=C(\O)Cc1ccc(F)cc1

30
C12H14O4
H 1.638 3.661 -0.639
H -2.368 5.015 -0.376
H 0.458 -2.912 1.894
H 1.824 -0.918 1.511
H -1.534 -4.047 1.976
C 0.112 1.912 -0.188
H 0.599 -0.824 -2.580
C 2.136 0.514 -0.777
O 2.189 2.862 -0.802
H -1.791 -5.576 1.108
C 1.255 -1.331 0.689
C -1.124 -4.729 1.229
H 3.000 0.527 -0.109
O -1.047 -4.110 -0.040
C -0.259 -3.006 -0.139
H -1.856 5.018 1.319
H -3.397 4.239 0.860
C 0.476 -2.467 0.912
O -1.762 3.174 0.369
H -0.482 1.032 -0.011
H -0.145 -5.081 1.557
C 1.316 -0.723 -0.558
H -0.786 -2.842 -2.202
C -0.209 -2.407 -1.399
C 1.407 1.808 -0.569
O 0.105 4.284 -0.187
H 2.539 0.536 -1.792
C -2.379 4.452 0.553
C 0.569 -1.281 -1.599
C -0.482 3.220 -0.012
SMILES: COC(=O)/C=C(\O)Cc1ccc(OC)cc1

23
C9H10O4
C 0.013 -2.073 0.966
C -0.284 3.525 -1.902
H 1.752 0.236 -1.338
C 0.415 1.773 -0.768
H -0.301 -2.889 3.439
H -0.523 4.034 -2.817
H -0.615 4.835 -0.209
H -0.698 -4.544 2.897
O 0.863 -1.500 1.614
C -0.314 3.880 -0.599
H 0.245 2.644 1.207
C 0.898 0.371 -0.668
O -0.741 -0.445 -2.259
H -1.286 -2.356 -0.753
C 0.139 2.738 0.141
C -0.528 -1.707 -0.342
C -0.125 -3.649 2.682
O -0.583 -3.199 1.406
H 1.227 0.167 0.345
C -0.153 -0.633 -1.056
H -0.503 0.425 -2.600
O 0.163 2.240 -2.034
H 0.938 -3.873 2.647
SMILES: COC(=O)/C=C(/O)Cc1ccco1

23
C9H10O4
H -0.709 -4.478 -0.797
C -0.464 -0.573 -0.183
H -0.055 -4.769 0.839
O -2.107 0.270 -1.662
O -0.275 -2.822 0.378
H -1.753 -4.262 0.618
H 0.006 2.997 1.920
H -1.458 2.453 -0.403
C -0.625 1.873 -0.801
O 1.782 1.785 -0.538
H -2.326 -0.689 -1.638
O -1.931 -2.238 -1.016
C 2.189 2.613 1.495
H -0.471 2.212 -1.827
C -0.968 -1.922 -0.324
H 2.714 2.942 2.373
H 0.388 -0.388 0.449
C -1.057 0.437 -0.860
C 0.776 2.644 1.257
C 2.742 2.085 0.378
C 0.585 2.132 0.015
C -0.736 -4.171 0.245
H 3.753 1.870 0.085
SMILES: COC(=O)/C=C(\O)Cc1ccco1